## Computed enthalpies of isomers (gas phase, 298.15 K)

### C10H18O3 (±0.6 kcal/mol)

| isomer | enthalpy above the lowest of these (kcal/mol) |
| --- | --- |
| CC(=O)CC[C@@H](C(=O)O)C(C)(C)C | 0.0 |
| CC(=O)CC[C@@H](OC(C)=O)C(C)C | 5.2 |
| CC(=O)CCC(=O)C[C@@H](O)C(C)C | 14.4 |
| CC(C)(C)[C@@H](O)C(=O)OCC1CC1 | 31.2 |
| COC[C@@H](O)/C=C/C(=O)C(C)(C)C | 44.3 |

### C13H14O3 (±0.3 kcal/mol)

| isomer | enthalpy above the lowest of these (kcal/mol) |
| --- | --- |
| CC(=O)OC/C=C/c1cccc(C(C)=O)c1 | 0.0 |
| CC(=O)OC/C=C\c1cccc(C(C)=O)c1 | 1.0 |

### C4H6O3 (±0.3 kcal/mol)

| isomer | enthalpy above the lowest of these (kcal/mol) |
| --- | --- |
| CC(=O)OCC=O | 0.0 |
| O=C1OC[C@@H]1CO | 11.1 |
| C=COC(=O)CO | 11.7 |
| O=C(O)C[C@@H]1CO1 | 13.2 |
| CO[C@@H]1COC1=O | 23.8 |
| O[C@@H]1C=CCOO1 | 73.7 |

### C18H26N4O2 (±1 kcal/mol)

| isomer | enthalpy above the lowest of these (kcal/mol) |
| --- | --- |
| O=C(O)[C@@H]1C[C@@H](/C=N/C2CCCC2)CN(CCc2cccnn2)C1 | 0.0 |
| CCOC[C@@H](c1cc2nnoc2cn1)[C@]12CCC[C@H]1CCNCC2 | 35.4 |
| Cc1ccc(/C=N\O)c(/N=N/[C@@]23C[C@H](CCO)CC[C@H]2CCN3)c1 | 36.0 |

### C10H11F3N4O4S (±0.3 kcal/mol)

| isomer | enthalpy above the lowest of these (kcal/mol) |
| --- | --- |
| CC(=O)CO[C@@](c1nnns1)(C(F)(F)F)[C@]1(C=O)C[C@]1(N)O | 0.0 |
| CC(=O)CO[C@@](c1nnns1)(C(F)(F)F)[C@@]1(C=O)C[C@@]1(N)O | 1.5 |
| CC(=O)CO[C@@](c1nnns1)(C(F)(F)F)[C@@]1(C=O)C[C@]1(N)O | 2.3 |
| CC(=O)CO[C@@](c1nnns1)(C(F)(F)F)[C@]1(C=O)C[C@@]1(N)O | 2.8 |

### C8H7N5O4S2 (±0.8 kcal/mol)

| isomer | enthalpy above the lowest of these (kcal/mol) |
| --- | --- |
| NS(=O)(=O)c1oc(S)nc1NC(=O)c1cnccn1 | 0.0 |
| C=C(NC(=O)c1nnc(S(C)(=O)=O)o1)c1ncns1 | 27.8 |

### C8H6N4O2S (±0.7 kcal/mol)

| isomer | enthalpy above the lowest of these (kcal/mol) |
| --- | --- |
| Oc1cc(/N=C/c2nnncc2O)cs1 | 0.0 |
| N#CNC(=S)Nc1ccc([N+](=O)[O-])cc1 | 12.7 |
| O=[N+]([O-])c1ccccc1Sc1nnc[nH]1 | 20.8 |
| C#CSc1nc(CO)ncc1N(O)C#N | 51.0 |

### C5H5F3O (±0.19 kcal/mol)

| isomer | enthalpy above the lowest of these (kcal/mol) |
| --- | --- |
| O=C[C@@H](/C=C\F)C(F)F | 0.0 |
| O=C[C@@H](/C=C/F)C(F)F | 1.0 |